## Enthalpies of homolysis (computed, gas phase, 298.15 K, ±0.6 kcal/mol)

### COC(=O)COC(=O)NCS(C)(=O)=O

| bond | radicals formed | enthalpy of homolysis (kcal/mol) |
| --- | --- | --- |
| N-H | COC(=O)COC(=O)[N]CS(C)(=O)=O + [H] | 112.8 |
| C-N | COC(=O)CO[C]=O + CS(=O)(=O)C[NH] | 106.3 |
| C-H | [CH2]S(=O)(=O)CNC(=O)OCC(=O)OC + [H] | 105.0 |
| C-O | COC(=O)C[O] + CS(=O)(=O)CN[C]=O | 104.7 |
| C-O | C[O] + CS(=O)(=O)CNC(=O)OC[C]=O | 101.6 |
| C-N | COC(=O)COC([NH])=O + [CH2]S(C)(=O)=O | 101.5 |
| C-H | [CH2]OC(=O)COC(=O)NCS(C)(=O)=O + [H] | 100.2 |
| C-H | COC(=O)COC(=O)N[CH]S(C)(=O)=O + [H] | 95.5 |
| C-H | COC(=O)[CH]OC(=O)NCS(C)(=O)=O + [H] | 95.5 |
| C-C | CO[C]=O + [CH2]OC(=O)NCS(C)(=O)=O | 93.2 |
| C-O | [CH3] + CS(=O)(=O)CNC(=O)OCC([O])=O | 91.0 |
| C-O | [CH2]C(=O)OC + CS(=O)(=O)CNC([O])=O | 87.1 |
| C-S | COC(=O)COC(=O)NC[S](=O)=O + [CH3] | 74.0 |
| C-S | [CH2]NC(=O)OCC(=O)OC + C[S](=O)=O | 68.1 |

### COC(=O)COC(=O)NCSC

| bond | radicals formed | enthalpy of homolysis (kcal/mol) |
| --- | --- | --- |
| N-H | COC(=O)COC(=O)[N]CSC + [H] | 108.3 |
| C-N | COC(=O)CO[C]=O + CSC[NH] | 104.9 |
| C-O | COC(=O)C[O] + CSCN[C]=O | 102.6 |
| C-H | [CH2]OC(=O)COC(=O)NCSC + [H] | 101.3 |
| C-O | C[O] + CSCNC(=O)OC[C]=O | 100.9 |
| C-H | [CH2]SCNC(=O)OCC(=O)OC + [H] | 95.8 |
| C-H | COC(=O)[CH]OC(=O)NCSC + [H] | 93.9 |
| C-H | COC(=O)COC(=O)N[CH]SC + [H] | 93.6 |
| C-C | CO[C]=O + [CH2]OC(=O)NCSC | 92.2 |
| C-N | COC(=O)COC([NH])=O + [CH2]SC | 91.1 |
| C-O | [CH3] + CSCNC(=O)OCC([O])=O | 90.0 |
| C-O | [CH2]C(=O)OC + CSCNC([O])=O | 85.0 |
| C-S | COC(=O)COC(=O)NC[S] + [CH3] | 76.5 |
| C-S | [CH2]NC(=O)OCC(=O)OC + C[S] | 69.3 |